Bonds broken and formed (calculated, isolated molecules, 298.15 K, bond dissociation enthalpies in kcal/mol, machine-learned potential, ±0.5 kcal/mol):

C=C(C)CO[N+](=O)[O-] + F → O=[N+]([O-])OCF + C=CC: ΔH 12.1 kcal/mol
  broken: C-C in C=C(C)CO[N+](=O)[O-] 98.4, F-H in F 136.3
  formed: C-F in O=[N+]([O-])OCF 115.0, C-H in C=CC 107.6

CC(=O)CCO[N+](=O)[O-] + F → CC(=O)F + CCO[N+](=O)[O-]: ΔH -4.4 kcal/mol
  broken: C-C in CC(=O)CCO[N+](=O)[O-] 84.0, F-H in F 136.3
  formed: C-F in CC(=O)F 121.7, C-H in CCO[N+](=O)[O-] 103.0

CN(C)CO[N+](=O)[O-] + [H][H] → CN(C)CO + O=[NH+][O-]: ΔH -30.1 kcal/mol
  broken: O-N in CN(C)CO[N+](=O)[O-] 41.0, H-H in [H][H] 104.1
  formed: O-H in CN(C)CO 104.8, N-H in O=[NH+][O-] 70.4